Electron affinities of radicals, calculated (isolated molecules, 298.15 K, ±0.6 kcal/mol):

| radical | anion | electron affinity (kcal/mol) |
| --- | --- | --- |
| COc1ccc([CH]C(=O)C(=O)O)cc1 | COc1ccc([CH-]C(=O)C(=O)O)cc1 | 63.8 |